Calculated positions (Å) and forces (eV/Å, ±0.009), distorted molecules. Atoms in the order of the SMILES, hydrogens last

O=C(O)C[C@@H]1CN1C(=O)O

Energy above the relaxed shape: 4.129 eV

17
positions, forces
O 0.489 1.334 -1.493 -2.889 4.006 2.436
C -0.314 1.922 -0.615 5.825 -14.281 -4.432
O -0.630 3.018 -0.437 -0.138 13.707 -2.922
C -0.841 1.047 0.375 -4.662 -0.263 1.147
C -0.634 -0.327 0.170 3.104 -6.770 1.838
C -0.363 -1.348 1.363 1.704 -0.404 -0.647
N 0.788 -0.906 0.552 -0.929 1.438 -0.561
C 1.541 -1.707 -0.387 -4.836 -4.398 3.291
O 1.653 -2.936 -0.150 1.185 3.272 -0.648
O 1.597 -1.195 -1.550 3.522 -6.681 -1.937
H -0.100 3.538 -1.225 -1.765 -0.905 2.479
H -1.951 1.213 0.665 1.141 0.019 -1.325
H -0.525 1.361 1.295 1.778 0.587 2.498
H -1.030 -0.999 -0.592 -0.280 1.176 -0.463
H -0.600 -2.489 1.319 0.047 2.320 -0.184
H -0.183 -0.937 2.371 -0.781 -0.371 -0.447
H 1.396 -0.361 -1.629 -2.026 7.546 -0.124

CC#CCOC(=O)OCOc1ccccc1

Energy above the relaxed shape: 0.513 eV

28
positions, forces
C -3.765 1.013 4.830 -2.222 0.611 -1.212
C -2.577 0.477 4.235 -0.098 0.105 0.258
C -1.565 0.045 3.769 1.315 -0.905 -0.949
C -0.338 -0.530 3.163 0.151 -0.435 2.527
O -0.017 0.218 2.040 1.387 0.466 -1.762
C 1.156 -0.172 1.436 -2.076 0.365 0.744
O 1.819 -1.088 1.789 0.766 -0.742 0.356
O 1.354 0.622 0.402 0.271 0.415 -0.866
C 2.463 0.235 -0.435 0.738 -1.198 2.135
O 2.167 -0.801 -1.278 -0.635 0.178 -0.597
C 1.397 -0.468 -2.368 -0.761 -0.627 -1.918
C 0.690 0.721 -2.575 -0.380 0.034 0.542
C -0.091 0.932 -3.727 1.830 -2.727 -0.181
C -0.096 -0.062 -4.748 -0.343 2.243 1.767
C 0.594 -1.215 -4.556 0.527 -1.075 0.028
C 1.308 -1.435 -3.393 1.394 -0.678 1.244
H -4.698 0.617 4.296 1.265 0.559 0.597
H -3.804 2.121 4.757 0.095 -0.703 0.052
H -3.889 0.735 5.851 0.147 -0.180 0.777
H -0.436 -1.606 2.938 -0.142 0.503 -0.030
H 0.488 -0.446 3.934 -0.763 -0.153 -0.848
H 3.261 -0.154 0.230 -0.483 0.375 -0.457
H 2.766 1.108 -0.934 0.153 1.135 -0.700
H 0.641 1.432 -1.767 0.031 0.307 -0.030
H -0.601 1.827 -3.835 -0.932 1.429 -0.197
H -0.648 0.138 -5.617 -0.594 0.022 -1.062
H 0.598 -1.980 -5.318 -0.003 -0.052 -0.020
H 1.903 -2.364 -3.247 -0.639 0.731 -0.202

C=C[C@@H](CF)OC/C=C\C(F)(F)F

Energy above the relaxed shape: 0.149 eV

23
positions, forces
C -0.513 -2.469 0.330 -0.049 0.000 -0.018
C -1.065 -1.694 -0.600 -0.018 -0.015 0.009
C -0.344 -0.573 -1.277 0.121 0.014 0.008
C -0.297 -0.741 -2.784 3.226 0.364 1.334
F 0.396 -1.895 -3.099 0.068 -0.081 -0.018
O -1.028 0.664 -1.090 -0.003 0.018 0.012
C -0.830 1.216 0.201 -0.015 -0.003 0.006
C 0.525 1.856 0.291 -0.029 -0.008 -0.020
C 1.383 1.790 1.306 0.041 0.009 0.016
C 1.126 1.026 2.567 0.008 -0.008 0.015
F 2.070 1.284 3.476 0.005 0.006 -0.006
F -0.055 1.328 3.124 -0.018 0.005 0.000
F 1.125 -0.302 2.366 0.001 -0.008 -0.006
H 0.510 -2.320 0.645 0.032 0.005 0.012
H -1.065 -3.273 0.795 0.007 0.008 -0.006
H -2.094 -1.844 -0.909 0.005 -0.005 0.012
H 0.681 -0.508 -0.895 -0.014 -0.003 0.012
H -1.225 -0.813 -3.156 -3.433 -0.308 -1.386
H 0.214 0.105 -3.239 0.067 0.009 0.041
H -0.981 0.460 0.973 0.003 0.005 -0.013
H -1.599 1.979 0.319 0.009 -0.004 -0.002
H 0.808 2.432 -0.582 0.005 0.006 -0.004
H 2.336 2.297 1.272 -0.020 -0.005 0.003

C=C[C@@H](OC(=O)CCO)c1ccco1

Energy above the relaxed shape: 4.170 eV

26
positions, forces
C 1.617 -3.080 -0.955 1.090 -2.823 -1.613
C 0.517 -2.447 -0.620 0.937 -0.424 0.789
C 0.660 -1.120 -0.042 -5.964 -0.424 -0.071
O -0.217 -0.258 -0.911 -3.924 -6.262 -0.731
C -0.235 0.969 -0.945 8.197 3.558 0.504
O 0.921 1.404 -0.425 -4.629 1.986 -1.437
C -1.204 1.607 -1.942 3.138 2.451 2.561
C -1.125 3.150 -1.793 1.866 -1.658 -1.711
O 0.158 3.615 -2.305 0.788 -1.521 3.288
C 0.116 -1.018 1.341 1.955 0.798 1.272
C 0.745 -0.321 2.349 1.214 3.502 -0.546
C -0.045 -0.451 3.461 -4.027 -4.196 1.791
C -1.064 -1.495 3.235 6.880 5.524 -4.531
O -0.930 -1.687 1.852 -0.433 -1.591 -0.563
H 2.588 -2.656 -1.005 0.518 0.920 0.121
H 1.697 -4.152 -1.319 -0.748 1.302 0.696
H -0.350 -2.993 -0.416 -1.462 -0.488 -0.244
H 1.537 -0.727 -0.246 4.514 1.748 0.246
H -2.081 1.319 -1.558 -3.801 -1.201 0.818
H -1.050 1.272 -2.922 0.442 -0.588 -1.204
H -1.367 3.380 -0.760 0.066 0.690 -0.103
H -1.726 3.515 -2.568 -1.787 0.954 -0.240
H 0.776 3.173 -1.614 -0.837 1.084 -1.756
H 1.507 0.590 2.323 -1.484 -2.617 -0.538
H -0.072 -0.046 4.421 0.851 0.965 1.165
H -1.862 -1.939 3.603 -3.358 -1.685 2.035

OC(O)([SiH3])Cc1ccncc1

Energy above the relaxed shape: 0.391 eV

22
positions, forces
O -0.433 -1.763 -1.009 -1.589 2.759 0.456
C -0.185 -1.461 0.352 -1.284 -0.567 0.500
O 1.159 -1.461 0.629 1.924 1.969 -1.260
Si -0.943 -2.821 1.477 1.050 -0.240 0.134
C -0.858 -0.116 0.631 0.394 1.506 -0.540
C -0.125 1.036 -0.119 -0.873 -1.856 1.465
C -0.414 1.309 -1.435 -0.310 -0.272 -1.168
C 0.307 2.282 -2.086 0.628 1.568 -0.534
N 1.282 3.052 -1.497 -1.176 -1.305 -0.245
C 1.520 2.730 -0.229 1.206 0.855 0.714
C 0.877 1.732 0.517 0.111 0.889 -1.208
H -0.003 -2.531 -1.248 1.465 -2.514 -0.547
H 1.565 -0.696 0.078 -0.760 -1.748 1.326
H -2.374 -2.798 1.348 -0.763 0.072 -0.017
H -0.522 -2.648 2.903 -0.161 0.021 -0.368
H -0.433 -4.121 0.966 -0.059 0.135 0.082
H -1.907 -0.134 0.281 0.476 -0.135 0.394
H -0.791 0.136 1.712 -0.251 -0.433 -0.597
H -1.152 0.727 -1.998 0.264 0.297 0.417
H 0.079 2.555 -3.130 0.196 -0.304 0.612
H 2.318 3.339 0.250 -0.627 -0.518 -0.268
H 1.140 1.572 1.533 0.140 -0.176 0.652

COC[C@@H]1O[C@H]1C(N)=O

Energy above the relaxed shape: 0.332 eV

18
positions, forces
C -0.840 0.519 -2.685 0.848 -0.170 2.516
O 0.329 1.196 -2.203 0.379 -0.194 0.737
C 0.327 1.430 -0.788 -1.905 -2.093 -0.814
C 0.370 0.139 0.040 1.651 0.430 -3.011
O -0.881 -0.487 0.349 0.278 -0.186 -0.154
C -0.069 0.102 1.368 -1.383 0.792 2.726
C 0.555 -0.824 2.380 0.333 -0.006 0.304
N 0.454 -2.143 2.069 1.193 0.441 1.596
O 1.143 -0.381 3.356 -0.370 -0.249 -0.564
H -1.684 1.117 -2.427 -0.938 0.327 0.122
H -0.951 -0.484 -2.219 0.082 0.524 -0.457
H -0.718 0.485 -3.712 0.107 -0.325 -1.907
H -0.597 1.927 -0.524 -0.318 0.421 0.215
H 1.149 2.024 -0.552 1.423 0.988 0.210
H 1.201 -0.522 -0.267 -0.658 0.073 0.184
H -0.513 1.018 1.813 0.464 -0.711 -0.209
H -0.141 -2.443 1.364 -1.079 -0.396 -1.289
H 0.822 -2.821 2.724 -0.110 0.334 -0.202

CC(=O)Nc1cccc(CC#N)c1

Energy above the relaxed shape: 1.253 eV

23
positions, forces
C 3.256 1.455 -1.893 2.143 -6.932 -6.761
C 2.338 0.240 -1.661 0.687 2.300 2.092
O 2.567 -0.876 -2.027 -0.102 -0.671 -0.872
N 1.349 0.597 -0.764 -0.507 -2.561 -0.966
C 0.316 -0.267 -0.319 -0.736 2.487 1.599
C 0.152 -1.582 -0.702 0.086 0.527 -0.038
C -0.922 -2.286 -0.219 -0.704 -1.304 -0.469
C -1.822 -1.718 0.634 -1.641 -1.299 1.662
C -1.643 -0.448 1.083 0.112 4.018 1.117
C -2.629 0.230 2.098 -0.318 -0.498 -1.468
C -2.433 1.666 2.410 -0.571 -5.799 -1.163
N -2.146 2.724 2.631 1.017 4.717 0.961
C -0.613 0.364 0.619 1.211 -2.565 -1.726
H 3.279 2.157 -1.251 -0.170 4.813 4.601
H 4.315 0.958 -2.022 -1.837 1.111 0.516
H 3.072 1.812 -2.931 -0.088 0.111 0.763
H 1.354 1.519 -0.431 -0.160 1.051 0.348
H 0.822 -2.036 -1.373 0.666 -0.317 -0.593
H -1.117 -3.305 -0.566 0.322 0.341 0.172
H -2.638 -2.281 1.144 0.642 0.177 -0.912
H -2.637 -0.385 2.968 0.056 -0.063 1.001
H -3.627 0.120 1.669 -0.062 0.118 0.045
H -0.460 1.377 0.937 -0.047 0.239 0.089